Heats of reaction (calculated, gas phase, 298.15 K, machine-learned potential, ±0.9 kcal/mol)

reaction: ΔH (kcal/mol); ΔG (kcal/mol)
CC(=O)CCC(=O)OC(C)CCc1ccccc1 + C → CC(=O)CCC(=O)OC(C)C + CCc1ccccc1: 3.9; 0.0
CC(=O)CCC(=O)OC(C)CCc1ccccc1 + ClCl → CC(=O)CCC(=O)OC(C)CCc1ccccc1Cl + Cl: -30.1; -29.4
C1=CC(c2ccccc2)C=C1 + O[N+](=O)[O-] → O=[N+]([O-])c1cccc(C2C=CC=C2)c1 + O: -30.9; -29.4
C1=CC(c2ccccc2)C=C1 + ClCl → Clc1ccc(C2C=CC=C2)cc1 + Cl: -29.5; -29.1